Molecules relaxed and distorted: computed positions (bohr); atoms in the order of the SMILES, hydrogens last

COCC/C(O)=C/SC

0.0300 hartree higher:
{"atoms": ["C", "O", "C", "C", "C", "O", "C", "S", "C", "H", "H", "H", "H", "H", "H", "H", "H", "H", "H", "H", "H"],
 "positions": [[4.785, -2.537, 5.56], [2.319, -2.425, 4.562], [2.216, -0.869, 2.403], [-0.492, -0.862, 1.461], [-0.815, 0.806, -0.788], [-0.401, 3.27, -0.254], [-1.42, -0.029, -3.109], [-1.599, 1.828, -5.351], [-5.016, 2.362, -5.978], [5.464, -0.656, 6.082], [6.103, -3.362, 4.197], [4.716, -3.721, 7.234], [3.479, -1.6, 0.931], [2.823, 1.052, 2.869], [-1.055, -2.781, 0.979], [-1.713, -0.191, 2.98], [-0.608, 4.184, -1.833], [-1.712, -2.022, -3.432], [-5.368, 3.678, -7.518], [-5.836, 0.538, -6.441], [-5.847, 3.087, -4.246]]}

Relaxed:
{"atoms": ["C", "O", "C", "C", "C", "O", "C", "S", "C", "H", "H", "H", "H", "H", "H", "H", "H", "H", "H", "H", "H"],
 "positions": [[4.785, -2.537, 5.56], [2.319, -2.425, 4.562], [2.216, -0.869, 2.403], [-0.492, -0.862, 1.461], [-0.815, 0.806, -0.788], [-0.401, 3.27, -0.254], [-1.42, -0.029, -3.109], [-1.623, 2.083, -5.658], [-5.016, 2.362, -5.978], [5.464, -0.656, 6.082], [6.103, -3.362, 4.197], [4.716, -3.721, 7.234], [3.479, -1.6, 0.931], [2.823, 1.052, 2.869], [-1.055, -2.781, 0.979], [-1.713, -0.191, 2.98], [-0.608, 4.184, -1.833], [-1.712, -2.022, -3.432], [-5.368, 3.678, -7.518], [-5.836, 0.538, -6.441], [-5.847, 3.087, -4.246]]}

Fc1ccc(CO/C=C/C2CCC2)cc1

0.2368 hartree higher:
{"atoms": ["F", "C", "C", "C", "C", "C", "O", "C", "C", "C", "C", "C", "C", "C", "C", "H", "H", "H", "H", "H", "H", "H", "H", "H", "H", "H", "H", "H", "H", "H"],
 "positions": [[-2.529, 7.458, 5.054], [-1.275, 5.27, 4.628], [-3.041, 3.016, 5.138], [-1.93, 0.728, 4.771], [0.524, 0.48, 4.454], [1.982, -2.14, 3.931], [0.183, -3.935, 2.962], [-0.433, -4.024, 0.617], [0.639, -2.206, -1.038], [-0.479, -2.25, -4.07], [-1.946, -0.095, -5.075], [-0.602, -0.371, -7.318], [1.22, -1.862, -5.963], [2.385, 2.461, 4.284], [1.138, 5.041, 4.474], [-4.899, 3.212, 5.47], [-3.023, -0.93, 4.885], [2.868, -2.674, 5.64], [3.785, -2.075, 2.812], [-1.512, -5.598, -0.117], [1.56, -0.522, -0.704], [-1.52, -3.933, -4.022], [-1.064, 1.656, -4.276], [-3.848, -0.073, -4.911], [-1.753, -1.873, -8.609], [0.102, 0.783, -8.531], [3.256, -0.546, -5.106], [2.231, -3.675, -6.978], [4.256, 2.396, 3.637], [2.251, 6.772, 4.157]]}

Relaxed:
{"atoms": ["F", "C", "C", "C", "C", "C", "O", "C", "C", "C", "C", "C", "C", "C", "C", "H", "H", "H", "H", "H", "H", "H", "H", "H", "H", "H", "H", "H", "H", "H"],
 "positions": [[-2.465, 7.371, 5.161], [-1.385, 5.091, 4.864], [-2.878, 2.954, 5.049], [-1.752, 0.604, 4.73], [0.821, 0.406, 4.223], [2.062, -2.147, 3.941], [0.408, -4.044, 3.032], [-0.231, -3.918, 0.544], [0.418, -2.163, -1.15], [-0.434, -2.284, -3.824], [-1.835, 0.021, -4.965], [-0.455, -0.49, -7.484], [1.541, -1.982, -5.967], [2.266, 2.596, 4.044], [1.176, 4.965, 4.372], [-4.875, 3.144, 5.424], [-2.884, -1.094, 4.844], [2.684, -2.838, 5.776], [3.713, -2.002, 2.707], [-1.41, -5.509, 0.038], [1.55, -0.545, -0.614], [-1.543, -3.995, -4.145], [-1.167, 1.764, -4.093], [-3.89, 0.001, -4.942], [-1.553, -1.738, -8.697], [0.18, 1.126, -8.581], [3.074, -0.75, -5.351], [2.336, -3.692, -6.788], [4.265, 2.461, 3.628], [2.269, 6.682, 4.228]]}

CO[C@@](O)(Cc1ccc(Cl)cc1)c1cccs1

Relaxed:
{"atoms": ["C", "O", "C", "O", "C", "C", "C", "C", "C", "Cl", "C", "C", "C", "C", "C", "C", "S", "H", "H", "H", "H", "H", "H", "H", "H", "H", "H", "H", "H", "H"],
 "positions": [[0.897, -3.856, 3.368], [1.151, -1.387, 2.339], [0.613, -1.212, -0.265], [-1.833, -2.068, -0.817], [0.921, 1.602, -0.918], [-1.059, 3.224, 0.308], [-0.801, 4.041, 2.805], [-2.666, 5.482, 3.956], [-4.826, 6.107, 2.598], [-7.155, 7.91, 4.021], [-5.139, 5.321, 0.117], [-3.246, 3.883, -1.011], [2.383, -2.818, -1.807], [1.809, -4.47, -3.704], [3.992, -5.61, -4.781], [6.174, -4.79, -3.675], [5.591, -2.645, -1.322], [1.265, -3.671, 5.377], [2.264, -5.154, 2.534], [-1.002, -4.589, 3.073], [-2.993, -0.863, -0.096], [0.813, 1.771, -2.966], [2.808, 2.177, -0.328], [0.872, 3.526, 3.857], [-2.462, 6.12, 5.882], [-6.825, 5.833, -0.911], [-3.468, 3.284, -2.953], [-0.11, -4.841, -4.283], [3.943, -6.972, -6.296], [8.085, -5.337, -4.103]]}

0.0172 hartree higher:
{"atoms": ["C", "O", "C", "O", "C", "C", "C", "C", "C", "Cl", "C", "C", "C", "C", "C", "C", "S", "H", "H", "H", "H", "H", "H", "H", "H", "H", "H", "H", "H", "H"],
 "positions": [[0.932, -3.872, 3.39], [1.149, -1.339, 2.35], [0.598, -1.212, -0.309], [-1.851, -2.094, -0.791], [0.918, 1.58, -0.921], [-1.042, 3.288, 0.314], [-0.771, 4.111, 2.811], [-2.616, 5.507, 3.991], [-4.833, 6.17, 2.6], [-7.14, 7.933, 4.024], [-5.158, 5.355, 0.051], [-3.288, 3.908, -1.033], [2.373, -2.913, -1.852], [1.755, -4.496, -3.692], [4.048, -5.623, -4.766], [6.162, -4.797, -3.724], [5.657, -2.581, -1.362], [1.254, -3.568, 5.372], [2.25, -5.129, 2.528], [-1.018, -4.604, 3.006], [-2.977, -0.836, -0.108], [0.811, 1.768, -2.982], [2.822, 2.113, -0.323], [0.927, 3.485, 3.848], [-2.489, 6.185, 5.853], [-6.887, 5.776, -0.866], [-3.425, 3.308, -3.005], [-0.092, -4.895, -4.228], [3.965, -7.044, -6.32], [8.114, -5.382, -4.138]]}